Relaxed molecules, calculated positions (Å). Atoms in the order of the SMILES, hydrogens last

C1: at (-0.130, 0.914, 3.158)
O2: at (0.223, -0.128, 2.235)
C3: at (0.882, 0.293, 1.157)
O4: at (1.163, 1.436, 0.923)
C5: at (1.248, -0.879, 0.249)
C6: at (2.613, -1.309, 0.561)
N7: at (3.697, -1.644, 0.783)
C8: at (1.124, -0.467, -1.227)
C9: at (-0.288, -0.186, -1.581)
C10: at (-0.981, 0.952, -1.833)
C11: at (-2.338, 0.555, -2.069)
C12: at (-2.362, -0.792, -1.935)
O13: at (-1.122, -1.266, -1.636)
H14: at (-0.756, 1.651, 2.663)
H15: at (-0.669, 0.421, 3.957)
H16: at (0.767, 1.396, 3.535)
H17: at (0.577, -1.709, 0.466)
H18: at (1.519, -1.269, -1.849)
H19: at (1.720, 0.428, -1.393)
H20: at (-0.574, 1.948, -1.839)
H21: at (-3.176, 1.185, -2.307)
H22: at (-3.138, -1.530, -2.020)

SMILES: COC(=O)[C@H](C#N)Cc1ccco1


C1: at (-1.240, -0.340, -2.187)
S2: at (-1.244, -0.152, -0.436)
O3: at (-2.120, -1.125, 0.149)
O4: at (-1.429, 1.242, -0.136)
C5: at (0.418, -0.581, -0.005)
C6: at (1.481, 0.421, -0.498)
O7: at (1.868, 0.774, -1.579)
N8: at (1.819, 0.733, 0.780)
C9: at (0.873, -0.159, 1.447)
N10: at (0.023, 0.510, 2.372)
H11: at (-0.440, 0.275, -2.593)
H12: at (-1.100, -1.389, -2.430)
H13: at (-2.214, 0.005, -2.525)
H14: at (0.591, -1.619, -0.279)
H15: at (2.488, 1.386, 1.156)
H16: at (1.357, -0.992, 1.954)
H17: at (-0.530, -0.148, 2.904)
H18: at (-0.599, 1.159, 1.906)

SMILES: CS(=O)(=O)[C@H]1C(=O)N[C@H]1N


C1: at (-2.396, -2.996, 2.043)
C2: at (-1.967, -2.753, 0.943)
C3: at (-1.455, -2.421, -0.387)
C4: at (-1.363, -0.926, -0.589)
C5: at (-0.247, -0.308, -0.879)
C6: at (0.888, 0.290, -1.139)
C7: at (1.806, 0.847, -0.086)
C8: at (1.775, 2.379, -0.062)
N9: at (0.496, 2.969, 0.306)
H10: at (-2.770, -3.216, 3.012)
H11: at (-2.120, -2.854, -1.137)
H12: at (-0.472, -2.870, -0.527)
H13: at (-2.278, -0.358, -0.471)
H14: at (1.172, 0.438, -2.176)
H15: at (1.515, 0.462, 0.893)
H16: at (2.826, 0.511, -0.284)
H17: at (2.527, 2.742, 0.639)
H18: at (2.053, 2.760, -1.046)
H19: at (0.244, 2.687, 1.246)
H20: at (-0.233, 2.614, -0.300)

SMILES: C#CCC=C=CCCN


C1: at (1.387, -1.215, 3.994)
C2: at (0.543, -1.033, 2.771)
O3: at (-0.603, -1.382, 2.650)
O4: at (1.239, -0.411, 1.798)
C5: at (0.550, -0.255, 0.544)
C6: at (1.626, -0.184, -0.514)
C7: at (2.358, -1.489, -0.667)
O8: at (1.988, -2.555, -0.254)
O9: at (3.502, -1.331, -1.363)
C10: at (-0.319, 0.997, 0.583)
C11: at (-1.206, 1.087, -0.629)
C12: at (-2.277, 0.204, -0.772)
C13: at (-3.087, 0.235, -1.900)
C14: at (-2.809, 1.165, -2.887)
F15: at (-3.584, 1.198, -3.983)
C16: at (-1.763, 2.060, -2.781)
C17: at (-0.962, 2.011, -1.643)
H18: at (2.263, -1.809, 3.740)
H19: at (1.733, -0.246, 4.348)
H20: at (0.808, -1.711, 4.764)
H21: at (-0.072, -1.134, 0.389)
H22: at (1.177, 0.058, -1.479)
H23: at (2.344, 0.604, -0.286)
H24: at (3.894, -2.210, -1.442)
H25: at (0.321, 1.879, 0.656)
H26: at (-0.929, 0.950, 1.485)
H27: at (-2.481, -0.517, 0.010)
H28: at (-3.918, -0.443, -2.021)
H29: at (-1.584, 2.773, -3.573)
H30: at (-0.139, 2.707, -1.544)

SMILES: CC(=O)O[C@H](CC(=O)O)Cc1ccc(F)cc1


O1: at (3.478, 1.990, -2.003)
C2: at (3.516, 0.885, -1.516)
C3: at (2.350, 0.270, -0.869)
C4: at (1.081, 0.697, -0.658)
C5: at (0.477, -0.393, 0.029)
C6: at (-0.887, -0.501, 0.510)
C7: at (-1.880, 0.439, 0.398)
C8: at (-3.102, 0.014, 0.978)
C9: at (-3.006, -1.240, 1.516)
S10: at (-1.446, -1.909, 1.325)
N11: at (1.333, -1.381, 0.203)
O12: at (2.523, -0.967, -0.363)
H13: at (4.428, 0.269, -1.526)
H14: at (0.655, 1.638, -0.951)
H15: at (-1.738, 1.394, -0.083)
H16: at (-4.003, 0.604, 0.994)
H17: at (-3.775, -1.805, 2.016)

SMILES: O=Cc1cc(-c2cccs2)no1


C1: at (0.113, 0.447, 1.227)
C2: at (-0.571, -0.336, 0.148)
O3: at (-1.632, -0.896, 0.270)
C4: at (0.143, -0.414, -1.201)
F5: at (1.486, -0.544, -1.021)
Cl6: at (-0.181, 1.085, -2.086)
H7: at (1.026, -0.067, 1.523)
H8: at (0.401, 1.429, 0.852)
H9: at (-0.553, 0.543, 2.078)
H10: at (-0.230, -1.244, -1.790)

SMILES: CC(=O)[C@H](F)Cl